# Electron affinities of radicals, computed (gas phase, 298.15 K, machine-learned potential, ±2 kJ/mol)

radical: anion; electron affinity (kJ/mol)
C=CC([N]C=CC#N)C(=C)C: C=CC([N-]C=CC#N)C(=C)C; 244
C=CC([N]C=CC(=O)OC)OC: C=CC([N-]C=CC(=O)OC)OC; 246
C=C[C](NC=CC(C)(C)C)S(C)=O: C=C[C-](NC=CC(C)(C)C)S(C)=O; 155
C=CC([N]C=CC(C)(C)C)S(C)=O: C=CC([N-]C=CC(C)(C)C)S(C)=O; 179
[CH2]S(=O)C(C=C)NC=CC(C)(C)C: C=CC(NC=CC(C)(C)C)S([CH2-])=O; 196